Vibrations of O[C@H](c1nsc(C(F)F)n1)[C@@H]1C[C@H]2OCCC[C@H]2CO1, C12H16F2N2O3S, calculated (isolated molecules, harmonic)

Vibrational wavenumbers, cm⁻¹: 16, 22, 37, 46, 75, 90, 133, 136, 148, 187, 223, 231, 238, 262, 304, 316, 333, 343, 368, 392, 424, 472, 515, 533, 537, 578, 594, 616, 627, 688, 693, 732, 759, 805, 808, 844, 862, 880, 901, 907, 943, 965, 987, 1018, 1028, 1064, 1078, 1102, 1112, 1112, 1118, 1133, 1134, 1145, 1156, 1174, 1225, 1238, 1244, 1259, 1266, 1282, 1291, 1301, 1314, 1330, 1356, 1362, 1364, 1370, 1378, 1385, 1390, 1400, 1402, 1412, 1420, 1430, 1436, 1468, 1486, 1497, 1504, 1506, 1524, 1553, 2994, 2998, 3011, 3012, 3025, 3041, 3051, 3057, 3079, 3088, 3092, 3100, 3101, 3110, 3125, 3801
Zero-point energy: 754 kJ/mol
Entropy at 298.15 K (vibrations below 60 cm^-1 counted as 60): 575.3 J/(mol K)
Rotational constants (GHz): 0.557, 0.165, 0.144